## Computed geometry (isolated molecules, Å, at the energy minimum)

28
C13H8F2N4S
N -2.0536 0.0359 2.2824
H -1.2527 -2.2987 2.9301
C 0.6967 2.0981 -1.3817
S 3.2126 0.9306 1.3996
N -1.9477 1.7861 0.6748
C -1.2991 -0.7429 1.4581
C -2.3805 1.2153 1.8224
C -0.6053 1.8256 -1.2476
C -0.2175 -2.8668 1.1352
C -0.2103 -1.2442 -0.6734
N 2.9629 1.2901 -1.0200
F 0.4534 -2.0944 -2.7640
N 3.8312 0.8850 -0.1652
C -0.8878 -0.3091 0.1721
F -1.0400 -0.5070 -2.7391
H 0.9094 1.7502 1.5606
H 0.8787 -0.2266 -2.2883
H 0.6278 -3.1840 -0.8234
H 0.0677 -3.8472 1.4879
H -3.0322 1.8254 2.4334
C 0.1202 -2.4818 -0.1810
C -0.9347 -2.0247 1.9351
C 1.7202 1.5147 0.8919
C 0.0903 -0.9555 -2.1239
H 1.0309 2.6773 -2.2324
H -1.3136 2.2417 -1.9506
C -1.1814 1.0611 -0.1168
C 1.7542 1.6456 -0.4762
SMILES: FC(F)c1cccc2ncnc(/C=C\c3csnn3)c12